Bond dissociation enthalpy by substituent (calculated, isolated molecules, 298.15 K, machine-learned potential, ±0.02 eV)

substituent,molecule,product,bond dissociation enthalpy (eV)
fluoro,NC(=O)NF,N[C]=O + [NH]F,3.288
phenoxy,NC(=O)NOc1ccccc1,N[C]=O + [NH]Oc1ccccc1,3.334
4-(trifluoromethyl)phenyl,NC(=O)Nc1ccc(C(F)(F)F)cc1,N[C]=O + [NH]c1ccc(C(F)(F)F)cc1,3.569
tert-butyl,CC(C)(C)NC(N)=O,CC(C)(C)[NH] + N[C]=O,4.055
trifluoromethyl,NC(=O)NC(F)(F)F,N[C]=O + [NH]C(F)(F)F,4.170

substituent,molecule,product,bond dissociation enthalpy (eV)
acetyl,CC(=O)c1ccc(CO)[nH]1,CC(=O)c1[c]cc(CO)[nH]1 + [H],5.168
aminomethyl,NCc1ccc(CO)[nH]1,NCc1[c]cc(CO)[nH]1 + [H],5.173
cyclopropyl,OCc1ccc(C2CC2)[nH]1,OCc1c[c]c(C2CC2)[nH]1 + [H],5.174
benzyl,OCc1ccc(Cc2ccccc2)[nH]1,OCc1c[c]c(Cc2ccccc2)[nH]1 + [H],5.175
methyl,Cc1ccc(CO)[nH]1,Cc1[c]cc(CO)[nH]1 + [H],5.175

substituent,molecule,product,bond dissociation enthalpy (eV)
4-nitrophenyl,CC(C)(C)CC(CN)c1ccc([N+](=O)[O-])cc1,CC(C)(C)C[CH]c1ccc([N+](=O)[O-])cc1 + [CH2]N,2.925
formyl,CC(C)(C)CC(C=O)CN,CC(C)(C)C[CH]C=O + [CH2]N,3.076
dimethylamino,CN(C)C(CN)CC(C)(C)C,CN(C)[CH]CC(C)(C)C + [CH2]N,3.137
amino,CC(C)(C)CC(N)CN,CC(C)(C)C[CH]N + [CH2]N,3.240
H,CC(C)(C)CCCN,[CH2]CC(C)(C)C + [CH2]N,3.521